Electron affinities of radicals (calculated, gas phase, 298.15 K, ±2 kJ/mol)

radical	anion	electron affinity (kJ/mol)
Cc1cccc([N]C(=O)CC(=O)O)c1	Cc1cccc([N-]C(=O)CC(=O)O)c1	337
Cc1cccc(NC(=O)[CH]C(=O)O)c1	Cc1cccc(NC(=O)[CH-]C(=O)O)c1	298
Cc1cccc(NC(=O)CC([O])=O)c1	Cc1cccc(NC(=O)CC(=O)[O-])c1	418